Computed conformers (gas phase, atoms numbered as in the SMILES, hydrogens last, ±0.1 kcal/mol):

**O=CCNS(=O)(=O)c1cccc(C(=O)O)c1**

conformer: shape | ΔE (kcal/mol)
1: O1-C2-C3-N4 4°; C2-C3-N4-S5 -150°; C3-N4-S5-O6 23°; N4-S5-C8-C9 -81°; C11-C12-C13-O14 -1° | 0.00
2: O1-C2-C3-N4 -4°; C2-C3-N4-S5 149°; C3-N4-S5-O6 -157°; N4-S5-C8-C9 89°; C11-C12-C13-O14 -177° | 0.11
3: O1-C2-C3-N4 5°; C2-C3-N4-S5 -150°; C3-N4-S5-O6 155°; N4-S5-C8-C9 108°; C11-C12-C13-O14 0° | 0.11
4: O1-C2-C3-N4 -5°; C2-C3-N4-S5 150°; C3-N4-S5-O6 -156°; N4-S5-C8-C9 -113°; C11-C12-C13-O14 -1° | 0.12

**O=CCNS(=O)(=O)c1ccccc1**

1: O1-C2-C3-N4 6°; C2-C3-N4-S5 104°; C3-N4-S5-O6 -174°; N4-S5-C8-C9 -78° | 0.00
2: O1-C2-C3-N4 -5°; C2-C3-N4-S5 149°; C3-N4-S5-O6 -158°; N4-S5-C8-C9 -106° | 0.75
3: O1-C2-C3-N4 153°; C2-C3-N4-S5 -70°; C3-N4-S5-O6 51°; N4-S5-C8-C9 -89° | 1.34
4: O1-C2-C3-N4 8°; C2-C3-N4-S5 -151°; C3-N4-S5-O6 -46°; N4-S5-C8-C9 -106° | 2.34

**O=Cc1cccc(S(=O)(=O)NCC(F)(F)F)c1**

1: O1-C2-C3-C4 1°; C6-C7-S8-O9 13°; C7-S8-N11-C12 80°; S8-N11-C12-C13 -106°; N11-C12-C13-F14 -56° | 0.00
2: O1-C2-C3-C4 -1°; C6-C7-S8-O9 -15°; C7-S8-N11-C12 -86°; S8-N11-C12-C13 105°; N11-C12-C13-F14 175° | 0.00
3: O1-C2-C3-C4 -178°; C6-C7-S8-O9 -30°; C7-S8-N11-C12 76°; S8-N11-C12-C13 -109°; N11-C12-C13-F14 -56° | 0.30
4: O1-C2-C3-C4 -179°; C6-C7-S8-O9 -33°; C7-S8-N11-C12 82°; S8-N11-C12-C13 -106°; N11-C12-C13-F14 -56° | 0.30
5: O1-C2-C3-C4 -1°; C6-C7-S8-O9 45°; C7-S8-N11-C12 -83°; S8-N11-C12-C13 155°; N11-C12-C13-F14 58° | 0.76

**O=Cc1cccc(S(=O)(=O)NCC2CC2)c1**

1: O1-C2-C3-C4 2°; C6-C7-S8-O9 27°; C7-S8-N11-C12 -62°; S8-N11-C12-C13 -175°; N11-C12-C13-C14 -151° | 0.00
2: O1-C2-C3-C4 -178°; C6-C7-S8-O9 -19°; C7-S8-N11-C12 63°; S8-N11-C12-C13 173°; N11-C12-C13-C14 82° | 0.39
3: O1-C2-C3-C4 2°; C6-C7-S8-O9 10°; C7-S8-N11-C12 85°; S8-N11-C12-C13 179°; N11-C12-C13-C14 -150° | 0.76
4: O1-C2-C3-C4 1°; C6-C7-S8-O9 172°; C7-S8-N11-C12 -85°; S8-N11-C12-C13 -180°; N11-C12-C13-C14 151° | 0.78
5: O1-C2-C3-C4 1°; C6-C7-S8-O9 10°; C7-S8-N11-C12 89°; S8-N11-C12-C13 84°; N11-C12-C13-C14 80° | 0.81

**O=S(=O)(NCBr)c1cccc(-c2ccccc2)c1**

1: O1-S2-N4-C5 43°; S2-N4-C5-Br6 86°; O1-S2-C7-C8 -12°; C10-C11-C12-C13 141° | 0.00
2: O1-S2-N4-C5 -43°; S2-N4-C5-Br6 -86°; O1-S2-C7-C8 12°; C10-C11-C12-C13 140° | 0.23
3: O1-S2-N4-C5 156°; S2-N4-C5-Br6 -86°; O1-S2-C7-C8 31°; C10-C11-C12-C13 -142° | 2.72
4: O1-S2-N4-C5 48°; S2-N4-C5-Br6 -152°; O1-S2-C7-C8 158°; C10-C11-C12-C13 -141° | 3.50
5: O1-S2-N4-C5 -179°; S2-N4-C5-Br6 -154°; O1-S2-C7-C8 25°; C10-C11-C12-C13 144° | 3.72

**O=S(=O)(NCBr)c1cccc(O)c1**

1: O1-S2-N4-C5 41°; S2-N4-C5-Br6 86°; O1-S2-C7-C8 169°; C10-C11-O12-H20 179° | 0.00
2: O1-S2-N4-C5 -175°; S2-N4-C5-Br6 -88°; O1-S2-C7-C8 150°; C10-C11-O12-H20 -179° | 0.31
3: O1-S2-N4-C5 43°; S2-N4-C5-Br6 87°; O1-S2-C7-C8 -13°; C10-C11-O12-H20 1° | 0.52
4: O1-S2-N4-C5 -180°; S2-N4-C5-Br6 -154°; O1-S2-C7-C8 27°; C10-C11-O12-H20 -177° | 3.68